Enthalpies of isomers, computed (isolated molecules, 298.15 K, from a machine-learned potential, ±0.2 kcal/mol):

C9H9ClO

isomer	ΔH relative to the lowest isomer listed (kcal/mol)
Cc1ccc([C@@H]2O[C@@H]2Cl)cc1	1.0
Cc1ccc([C@@H]2O[C@H]2Cl)cc1	0.0

C6H10O2S

isomer	ΔH relative to the lowest isomer listed (kcal/mol)
C=C[C@@H](S)O/C=C/CO	0.4
C=C[C@@H](S)O/C=C\CO	0.0